Heats of reaction (computed, gas phase, 298.15 K, from a machine-learned potential, ±2 kJ/mol):

reaction	type	heat of reaction (kJ/mol)	ΔG (kJ/mol)
C[SiH2]S(C)(=O)=O + chlorine, ClCl -> C[SiH2]S(=O)(=O)CCl + hydrogen chloride, Cl	chlorination of a saturated carbon	-99	-97
C[SiH2]S(C)(=O)=O + chlorine, ClCl -> CS(=O)(=O)[SiH2]CCl + hydrogen chloride, Cl	chlorination of a saturated carbon	-94	-90
C[SiH2]c1cccs1 + chlorine, ClCl -> C[SiH2]c1ccc(Cl)s1 + hydrogen chloride, Cl	chlorination of the aromatic ring	-106	-105
C[SiH2]c1cccs1 + chlorine, ClCl -> C[SiH2]c1cc(Cl)cs1 + hydrogen chloride, Cl	chlorination of the aromatic ring	-115	-113
C[SiH2]c1cccs1 + chlorine, ClCl -> ClC[SiH2]c1cccs1 + hydrogen chloride, Cl	chlorination of a saturated carbon	-101	-100
C[SiH2]c1cccs1 + nitric acid, O[N+](=O)[O-] -> C[SiH2]c1ccc([N+](=O)[O-])s1 + water, O	nitration of the aromatic ring with nitric acid	-108	-103
C[SiH2]c1cccs1 + nitric acid, O[N+](=O)[O-] -> C[SiH2]c1sccc1[N+](=O)[O-] + water, O	nitration of the aromatic ring with nitric acid	-132	-124
C[Si](C)(C)C[SiH3] + chlorine, ClCl -> C[Si](C)(C[SiH3])CCl + hydrogen chloride, Cl	chlorination of a saturated carbon	-108	-106
C[Si](C)(C)C[SiH3] + chlorine, ClCl -> C[Si](C)(C)C([SiH3])Cl + hydrogen chloride, Cl	chlorination of a saturated carbon	-105	-102
ClC[SiH2]C1CC1 + chlorine, ClCl -> ClC(Cl)[SiH2]C1CC1 + hydrogen chloride, Cl	chlorination of a saturated carbon	-108	-106
ClC[SiH2]C1CC1 + hydrogen, [H][H] -> CC(C)[SiH2]CCl	opening of the three-membered ring with hydrogen	-146	-113
ClC[SiH2]C1CC1 + chlorine, ClCl -> ClC[SiH2]C1CC1Cl + hydrogen chloride, Cl	chlorination of a saturated carbon	-119	-115
ClC[SiH2]C1CC1 + hydrogen, [H][H] -> CCC[SiH2]CCl	opening of the three-membered ring with hydrogen	-150	-117
ClC[SiH2]C1CC1 + water, O -> OC[SiH2]C1CC1 + hydrogen chloride, Cl	exchange of chlorine for hydroxyl	41	42
FC(F)(F)C[SiH3] + chlorine, ClCl -> FC(F)(F)C([SiH3])Cl + hydrogen chloride, Cl	chlorination of a saturated carbon	-93	-89
FC(F)(F)C[SiH3] + methane, C -> CC[SiH3] + fluoroform, FC(F)F	exchange of groups with methane	43	37
FC(F)(F)C[SiH3] + methane, C -> CC(F)(F)F + C[SiH3]	exchange of groups with methane	-4	-6
FC(F)(F)OC[SiH3] + chlorine, ClCl -> FC(F)(F)OC([SiH3])Cl + hydrogen chloride, Cl	chlorination of a saturated carbon	-113	-109